# Conformers (calculated, isolated molecules, atoms numbered as in the SMILES, hydrogens last, from a machine-learned potential, ±0.1 kcal/mol)

## CC(=O)CSCOC(C)=O

conformer,shape,ΔE (kcal/mol)
1,C1-C2-C4-S5 169°; C2-C4-S5-C6 -81°; C4-S5-C6-O7 82°; S5-C6-O7-C8 -92°; C6-O7-C8-C9 173°,0.00
2,C1-C2-C4-S5 -165°; C2-C4-S5-C6 53°; C4-S5-C6-O7 84°; S5-C6-O7-C8 -88°; C6-O7-C8-C9 -178°,0.24
3,C1-C2-C4-S5 -56°; C2-C4-S5-C6 -68°; C4-S5-C6-O7 68°; S5-C6-O7-C8 -150°; C6-O7-C8-C9 171°,0.75
4,C1-C2-C4-S5 59°; C2-C4-S5-C6 66°; C4-S5-C6-O7 -70°; S5-C6-O7-C8 151°; C6-O7-C8-C9 -171°,0.76

## CC(=O)CSCS

conformer,shape,ΔE (kcal/mol)
1,C1-C2-C4-S5 -85°; C2-C4-S5-C6 -61°; C4-S5-C6-S7 -56°; S5-C6-S7-H15 86°,0.00
2,C1-C2-C4-S5 87°; C2-C4-S5-C6 70°; C4-S5-C6-S7 66°; S5-C6-S7-H15 61°,0.38
3,C1-C2-C4-S5 172°; C2-C4-S5-C6 66°; C4-S5-C6-S7 57°; S5-C6-S7-H15 58°,1.57
4,C1-C2-C4-S5 84°; C2-C4-S5-C6 67°; C4-S5-C6-S7 177°; S5-C6-S7-H15 -65°,1.83
5,C1-C2-C4-S5 74°; C2-C4-S5-C6 65°; C4-S5-C6-S7 -89°; S5-C6-S7-H15 82°,1.86

## CC(=O)CSCS(C)(=O)=O

conformer,shape,ΔE (kcal/mol)
1,C1-C2-C4-S5 -162°; C2-C4-S5-C6 93°; C4-S5-C6-S7 -63°; S5-C6-S7-C8 -52°,0.00
2,C1-C2-C4-S5 -89°; C2-C4-S5-C6 -72°; C4-S5-C6-S7 -81°; S5-C6-S7-C8 -62°,1.00
3,C1-C2-C4-S5 -162°; C2-C4-S5-C6 45°; C4-S5-C6-S7 62°; S5-C6-S7-C8 -180°,1.82
4,C1-C2-C4-S5 -86°; C2-C4-S5-C6 -55°; C4-S5-C6-S7 103°; S5-C6-S7-C8 -152°,2.54

## CC(=O)CSCc1ccc(C#N)cc1

conformer,shape,ΔE (kcal/mol)
1,C1-C2-C4-S5 85°; C2-C4-S5-C6 69°; C4-S5-C6-C7 64°; S5-C6-C7-C8 -108°,0.00
2,C1-C2-C4-S5 -177°; C2-C4-S5-C6 59°; C4-S5-C6-C7 47°; S5-C6-C7-C8 -112°,1.88
3,C1-C2-C4-S5 -65°; C2-C4-S5-C6 -57°; C4-S5-C6-C7 86°; S5-C6-C7-C8 -118°,1.92
4,C1-C2-C4-S5 166°; C2-C4-S5-C6 63°; C4-S5-C6-C7 49°; S5-C6-C7-C8 -112°,1.93

## CC(=O)CSCc1ccc(C)cc1

conformer,shape,ΔE (kcal/mol)
1,C1-C2-C4-S5 -83°; C2-C4-S5-C6 -71°; C4-S5-C6-C7 -64°; S5-C6-C7-C8 107°,0.00
2,C1-C2-C4-S5 -176°; C2-C4-S5-C6 60°; C4-S5-C6-C7 46°; S5-C6-C7-C8 68°,1.57
3,C1-C2-C4-S5 176°; C2-C4-S5-C6 63°; C4-S5-C6-C7 47°; S5-C6-C7-C8 67°,1.66
4,C1-C2-C4-S5 -178°; C2-C4-S5-C6 -62°; C4-S5-C6-C7 -46°; S5-C6-C7-C8 -68°,1.66

## CC(=O)CSCc1ccccc1

conformer,shape,ΔE (kcal/mol)
1,C1-C2-C4-S5 -84°; C2-C4-S5-C6 -71°; C4-S5-C6-C7 -64°; S5-C6-C7-C8 -72°,0.00
2,C1-C2-C4-S5 -43°; C2-C4-S5-C6 -73°; C4-S5-C6-C7 76°; S5-C6-C7-C8 -103°,1.41
3,C1-C2-C4-S5 -174°; C2-C4-S5-C6 59°; C4-S5-C6-C7 47°; S5-C6-C7-C8 66°,1.57
4,C1-C2-C4-S5 -82°; C2-C4-S5-C6 -69°; C4-S5-C6-C7 179°; S5-C6-C7-C8 83°,1.98
5,C1-C2-C4-S5 67°; C2-C4-S5-C6 -122°; C4-S5-C6-C7 63°; S5-C6-C7-C8 -108°,2.85